Geometry (computed, isolated molecules, Å, at the energy minimum)

44
C14H20N2O7S
H -2.518 -0.681 -1.491
C -0.261 -0.491 -0.459
O 1.603 -0.440 1.832
H 1.047 1.933 0.622
H 1.192 -0.696 -1.967
N -1.843 1.061 0.613
C 1.905 -1.494 1.321
H 0.279 3.520 0.561
S -1.615 0.309 -3.396
H 0.129 -3.141 1.902
H -1.559 2.734 1.855
O 0.911 -3.782 3.716
C 2.274 -2.711 2.149
C -1.126 2.025 -3.696
O 0.573 1.989 -1.882
O -4.473 0.511 -1.236
N -3.477 1.135 -1.548
C -0.445 2.093 -0.913
H 3.105 -3.240 1.681
H -1.196 2.826 -1.210
C -0.963 1.927 1.432
C 0.103 2.452 0.463
O -3.435 2.340 -1.752
C 0.252 2.426 -3.187
H 1.682 0.381 -0.696
H -2.102 0.207 1.090
H 1.147 -4.603 1.864
H 1.421 -2.666 -0.390
O -0.793 -1.454 0.057
C 1.493 -2.622 4.249
C 1.890 -1.704 -0.177
H 0.324 3.518 -3.245
H -1.912 2.664 -3.305
H 0.804 -1.774 4.174
C 1.185 -0.564 -0.883
H 1.793 -2.808 5.275
H 2.928 -1.779 -0.510
H -1.137 2.125 -4.782
H -0.498 1.375 2.248
O 2.640 -2.380 3.467
C -2.202 0.339 -1.697
C 1.020 -3.623 2.313
C -1.172 0.765 -0.639
H 1.026 1.999 -3.822

Structure: O=C(CCC(=O)[C@@]12NCC[C@H]1OCCS[C@@H]2[N+](=O)[O-])[C@@H]1COCO1